Reaction energies, calculated (isolated molecules, 298.15 K, machine-learned potential, ±2 kJ/mol)

reaction,type,heat of reaction (kJ/mol)
CC(CBr)CC=O ⇌ C=C(C)CC=O + Br (hydrogen bromide),loss of hydrogen bromide,69
CC(CBr)CC=O + C#N (hydrogen cyanide) ⇌ CC(CBr)CC(O)C#N,addition of hydrogen cyanide to the carbonyl group,-48
CC(CBr)CC=O + O (water) ⇌ CC(CBr)CC(O)O,hydration of the carbonyl group,-26
CC(CBr)CC=O + ClCl (chlorine) ⇌ CC(Cl)(CBr)CC=O + Cl (hydrogen chloride),chlorination of a saturated carbon,-125
CC(CBr)CC=O + Cl (hydrogen chloride) ⇌ CC(CCl)CC=O + Br (hydrogen bromide),exchange of bromine for chlorine,9
CC(CBr)CC=O + NO (hydroxylamine) ⇌ CC(CBr)CC=NO + O (water),oxime formation,-51
CC(CBr)CC=O + ClCl (chlorine) ⇌ O=CCC(CCl)CBr + Cl (hydrogen chloride),chlorination of a saturated carbon,-117
CC(CBr)CC=O + N (ammonia) ⇌ CC(CN)CC=O + Br (hydrogen bromide),exchange of bromine for amino,24
CC(CBr)CCO + ClCl (chlorine) ⇌ CC(CCO)C(Cl)Br + Cl (hydrogen chloride),chlorination of a saturated carbon,-113
CC(CBr)CCO ⇌ C=C(C)CCO + Br (hydrogen bromide),loss of hydrogen bromide,60
CC(CBr)CCO + N (ammonia) ⇌ CC(CN)CCO + Br (hydrogen bromide),exchange of bromine for amino,15
CC(CBr)CCO + Cl (hydrogen chloride) ⇌ CC(CCl)CCO + Br (hydrogen bromide),exchange of bromine for chlorine,8
CC(CBr)CCO ⇌ CC(CBr)CC=O + [H][H] (hydrogen),loss of hydrogen from the alcohol,67
CC(CBr)CCO ⇌ C=CC(C)CBr + O (water),loss of water,37
CC(CBr)CCO + ClCl (chlorine) ⇌ CC(CBr)C(Cl)CO + Cl (hydrogen chloride),chlorination of a saturated carbon,-127
CC(CBr)CCO + C (methane) ⇌ CCBr (bromoethane) + CCCCO (1-butanol),exchange of groups with methane,20